Computed bond dissociation enthalpies of CN(C)C=CC=CB(O)O (gas phase, 298.15 K, machine-learned potential, ±0.5 kcal/mol):

| bond | radicals formed | bond dissociation enthalpy (kcal/mol) |
| --- | --- | --- |
| B-O | CN(C)C=CC=C[B]O + hydroxyl radical ([OH]) | 147.0 |
| C-B | [CH]=CC=CN(C)C + O[B]O | 118.4 |
| C-C | [CH]=CN(C)C + [CH]=CB(O)O | 117.5 |
| O-H | CN(C)C=CC=CB([O])O + hydrogen atom ([H]) | 115.2 |
| C-H | CN(C)[C]=CC=CB(O)O + hydrogen atom ([H]) | 106.9 |
| C-H | CN(C)C=CC=[C]B(O)O + hydrogen atom ([H]) | 106.7 |
| C-H | CN(C)C=[C]C=CB(O)O + hydrogen atom ([H]) | 102.3 |
| C-H | CN(C)C=C[C]=CB(O)O + hydrogen atom ([H]) | 100.2 |
| C-N | C[N]C + [CH]=CC=CB(O)O | 98.5 |
| C-H | [CH2]N(C)C=CC=CB(O)O + hydrogen atom ([H]) | 90.1 |
| C-N | methyl radical ([CH3]) + C[N]C=CC=CB(O)O | 62.7 |